A distorted molecule, calculated positions (Å), relaxed positions (Å), forces (eV/Å, ±0.009) and work on the way back, half of force times distance (eV). Atoms in the order of the SMILES, hydrogens last

C#CCC(=O)NCCCO

C1: at (2.775, -2.630, 0.193); relaxed (2.760, -2.639, 0.159); force (3.088, -6.683, -4.712); work (0.087)
C2: at (2.373, -1.759, 0.816); relaxed (2.340, -1.726, 0.825); force (-3.471, 7.226, 4.952); work (0.199)
C3: at (1.787, -0.578, 1.606); relaxed (1.805, -0.606, 1.591); force (0.145, -2.774, -1.925); work (0.055)
C4: at (0.850, 0.320, 0.842); relaxed (0.870, 0.330, 0.832); force (0.630, -0.908, -1.243); work (0.008)
O5: at (0.368, 1.258, 1.439); relaxed (0.374, 1.283, 1.420); force (-0.690, 0.733, 0.025); work (0.007)
N6: at (0.664, 0.025, -0.482); relaxed (0.652, 0.049, -0.462); force (-0.723, 1.196, 1.469); work (0.033)
C7: at (-0.213, 0.861, -1.300); relaxed (-0.191, 0.878, -1.308); force (1.151, 0.205, -0.537); work (0.017)
C8: at (-1.655, 0.431, -1.314); relaxed (-1.642, 0.419, -1.354); force (-0.403, -0.514, -1.274); work (0.026)
C9: at (-2.311, 0.449, 0.047); relaxed (-2.325, 0.453, 0.006); force (-2.496, 0.788, -1.709); work (0.054)
O10: at (-2.325, 1.749, 0.585); relaxed (-2.300, 1.739, 0.587); force (2.057, -0.015, 0.987); work (0.027)
H11: at (3.165, -3.475, -0.386); relaxed (3.142, -3.451, -0.408); force (-0.434, 0.979, 0.670); work (0.009)
H12: at (2.575, -0.002, 1.968); relaxed (2.614, 0.013, 1.978); force (1.278, 1.073, 0.616); work (0.036)
H13: at (1.255, -0.972, 2.444); relaxed (1.248, -0.967, 2.455); force (-0.376, -0.192, 0.557); work (0.004)
H14: at (1.104, -0.788, -0.839); relaxed (1.092, -0.772, -0.841); force (0.243, -0.537, -0.280); work (-0.005)
H15: at (0.228, 0.864, -2.314); relaxed (0.239, 0.875, -2.309); force (-0.384, 0.002, 0.394); work (-0.001)
H16: at (-0.105, 1.876, -0.912); relaxed (-0.137, 1.894, -0.921); force (-0.139, -0.055, -0.037); work (0.002)
H17: at (-1.716, -0.589, -1.748); relaxed (-1.699, -0.594, -1.760); force (0.033, 0.333, 0.320); work (-0.002)
H18: at (-2.217, 1.070, -2.044); relaxed (-2.180, 1.080, -2.037); force (0.437, -0.291, 0.797); work (0.009)
H19: at (-3.395, 0.177, -0.128); relaxed (-3.372, 0.176, -0.111); force (1.123, 0.084, 0.416); work (0.016)
H20: at (-1.877, -0.269, 0.685); relaxed (-1.866, -0.282, 0.674); force (0.566, -0.832, 0.973); work (0.003)
H21: at (-1.391, 1.840, 0.957); relaxed (-1.424, 1.844, 0.983); force (-1.633, 0.183, -0.457); work (0.021)

Sum of the work: 0.604 eV. Energy above the relaxed shape: 0.600 eV